# Calculated conformers (gas phase, atoms numbered as in the SMILES, hydrogens last, ±0.1 kcal/mol)

## C/C=C\CN[N+](=O)[O-]

| conformer | shape | energy above the lowest (kcal/mol) |
| --- | --- | --- |
| 1 | C2-C3-C4-N5 -112°; C3-C4-N5-N6 65°; C4-N5-N6-O7 31° | 0.00 |
| 2 | C2-C3-C4-N5 116°; C3-C4-N5-N6 66°; C4-N5-N6-O7 -155° | 0.61 |
| 3 | C2-C3-C4-N5 110°; C3-C4-N5-N6 -175°; C4-N5-N6-O7 -25° | 0.64 |
| 4 | C2-C3-C4-N5 -83°; C3-C4-N5-N6 -165°; C4-N5-N6-O7 -25° | 1.15 |
| 5 | C2-C3-C4-N5 120°; C3-C4-N5-N6 -88°; C4-N5-N6-O7 -163° | 1.48 |

## CC(C)[C@@H]1C(=O)NC(=O)[C@@H]1[SiH3]

| conformer | shape | energy above the lowest (kcal/mol) |
| --- | --- | --- |
| 1 | C1-C2-C4-C5 47° | 0.00 |
| 2 | C1-C2-C4-C5 -78° | 0.89 |
| 3 | C1-C2-C4-C5 61° | 1.51 |
| 4 | C1-C2-C4-C5 -172° | 2.06 |
| 5 | C1-C2-C4-C5 -40° | 2.88 |

## CC(C)[C@@H]1C(=O)NC(=O)[C@H]1[SiH3]

| conformer | shape | energy above the lowest (kcal/mol) |
| --- | --- | --- |
| 1 | C1-C2-C4-C5 -176° | 0.00 |
| 2 | C1-C2-C4-C5 -74° | 0.48 |
| 3 | C1-C2-C4-C5 -56° | 1.22 |

## O=C[C@@H](/C=C/c1ccco1)c1cccs1

| conformer | shape | energy above the lowest (kcal/mol) |
| --- | --- | --- |
| 1 | O1-C2-C3-C4 -2°; C2-C3-C4-C5 131°; C4-C5-C6-C7 179°; C2-C3-C11-C12 -49° | 0.00 |
| 2 | O1-C2-C3-C4 111°; C2-C3-C4-C5 -18°; C4-C5-C6-C7 180°; C2-C3-C11-C12 92° | 0.24 |
| 3 | O1-C2-C3-C4 102°; C2-C3-C4-C5 123°; C4-C5-C6-C7 -178°; C2-C3-C11-C12 -55° | 0.29 |
| 4 | O1-C2-C3-C4 118°; C2-C3-C4-C5 -109°; C4-C5-C6-C7 180°; C2-C3-C11-C12 91° | 0.30 |
| 5 | O1-C2-C3-C4 -10°; C2-C3-C4-C5 -125°; C4-C5-C6-C7 -179°; C2-C3-C11-C12 -48° | 0.48 |

## OB(O)c1ccc(/C=C\c2ncccn2)cc1

| conformer | shape | energy above the lowest (kcal/mol) |
| --- | --- | --- |
| 1 | H18-O1-B2-O3 -180°; O1-B2-O3-H19 0°; O1-B2-C4-C5 -2°; C6-C7-C8-C9 44°; C8-C9-C10-N11 -156° | 0.00 |
| 2 | H18-O1-B2-O3 179°; O1-B2-O3-H19 0°; O1-B2-C4-C5 177°; C6-C7-C8-C9 -140°; C8-C9-C10-N11 29° | 0.01 |
| 3 | H18-O1-B2-O3 0°; O1-B2-O3-H19 0°; O1-B2-C4-C5 0°; C6-C7-C8-C9 141°; C8-C9-C10-N11 158° | 2.14 |
| 4 | H18-O1-B2-O3 0°; O1-B2-O3-H19 0°; O1-B2-C4-C5 -2°; C6-C7-C8-C9 142°; C8-C9-C10-N11 -21° | 2.17 |
| 5 | H18-O1-B2-O3 175°; O1-B2-O3-H19 175°; O1-B2-C4-C5 151°; C6-C7-C8-C9 137°; C8-C9-C10-N11 156° | 2.38 |

## NC[C@@H](N)C(=O)OCCl

| conformer | shape | energy above the lowest (kcal/mol) |
| --- | --- | --- |
| 1 | H10-N1-C2-C3 -57°; N1-C2-C3-N4 63°; C2-C3-N4-H15 79°; C2-C3-C5-O6 -107°; C3-C5-O7-C8 -174° | 0.00 |
| 2 | H10-N1-C2-C3 -163°; N1-C2-C3-N4 58°; C2-C3-N4-H15 -37°; C2-C3-C5-O6 -95°; C3-C5-O7-C8 -173° | 0.73 |